**Conformers (calculated, gas phase, atoms numbered as in the SMILES, hydrogens last, machine-learned potential, ±0.4 kJ/mol)**

**C#CC[C@H]1CC[C@@H](c2ccccc2)C1=O**

conformer: shape, relative energy (kJ/mol)
1: C2-C3-C4-C5 -57°; C6-C7-C8-C9 -180°, 0.00
2: C2-C3-C4-C5 64°; C6-C7-C8-C9 -174°, 0.87
3: C2-C3-C4-C5 67°; C6-C7-C8-C9 -109°, 2.67
4: C2-C3-C4-C5 -52°; C6-C7-C8-C9 -60°, 3.56
5: C2-C3-C4-C5 65°; C6-C7-C8-C9 108°, 3.79

**CS[C@H]1C=CCC[C@H]1CO**

1: C1-S2-C3-C4 -61°; C7-C8-C9-O10 178°; C8-C9-O10-H24 -80°, 0.00
2: C1-S2-C3-C4 61°; C7-C8-C9-O10 173°; C8-C9-O10-H24 -78°, 1.48
3: C1-S2-C3-C4 166°; C7-C8-C9-O10 -157°; C8-C9-O10-H24 -71°, 3.17
4: C1-S2-C3-C4 -53°; C7-C8-C9-O10 -175°; C8-C9-O10-H24 -160°, 6.38
5: C1-S2-C3-C4 77°; C7-C8-C9-O10 46°; C8-C9-O10-H24 70°, 7.72

**CS[C@H]1C=CCC[C@@H]1CO**

1: C1-S2-C3-C4 -65°; C7-C8-C9-O10 161°; C8-C9-O10-H24 57°, 0.00
2: C1-S2-C3-C4 -59°; C7-C8-C9-O10 -60°; C8-C9-O10-H24 -172°, 4.71
3: C1-S2-C3-C4 159°; C7-C8-C9-O10 170°; C8-C9-O10-H24 173°, 6.25
4: C1-S2-C3-C4 -62°; C7-C8-C9-O10 -65°; C8-C9-O10-H24 -93°, 6.48
5: C1-S2-C3-C4 77°; C7-C8-C9-O10 162°; C8-C9-O10-H24 52°, 7.20

**C[C@H](CC[C@H](O)OC(F)(F)F)c1nncc(Sc2nnoc2F)n1**

1: C1-C2-C3-C4 179°; C2-C3-C4-C5 -179°; C3-C4-C5-O6 58°; C4-C5-O6-H34 173°; C4-C5-O7-C8 -151°, 0.00
2: C1-C2-C3-C4 180°; C2-C3-C4-C5 -74°; C3-C4-C5-O6 65°; C4-C5-O6-H34 168°; C4-C5-O7-C8 -149°, 6.31
3: C1-C2-C3-C4 -57°; C2-C3-C4-C5 -176°; C3-C4-C5-O6 -63°; C4-C5-O6-H34 174°; C4-C5-O7-C8 -149°, 7.42
4: C1-C2-C3-C4 -175°; C2-C3-C4-C5 -55°; C3-C4-C5-O6 -163°; C4-C5-O6-H34 -47°; C4-C5-O7-C8 -156°, 11.47
5: C1-C2-C3-C4 178°; C2-C3-C4-C5 174°; C3-C4-C5-O6 174°; C4-C5-O6-H34 169°; C4-C5-O7-C8 79°, 14.08

**CCC#CC[C@H]1CO1**

1: C4-C5-C6-C7 95°, 0.00
2: C4-C5-C6-C7 95°, 0.00
3: C4-C5-C6-C7 94°, 0.06
4: C4-C5-C6-C7 -151°, 2.76
5: C4-C5-C6-C7 -150°, 2.82

**Cc1ccc(NC(=S)NB(O)O)cc1**

1: C4-C5-N6-C7 58°; C5-N6-C7-S8 180°; N6-C7-N9-B10 -178°; C7-N9-B10-O11 0°; N9-B10-O11-H22 -1°, 0.00
2: C4-C5-N6-C7 -137°; C5-N6-C7-S8 -2°; N6-C7-N9-B10 -2°; C7-N9-B10-O11 0°; N9-B10-O11-H22 179°; hydrogen bond N6-H···O11 1.90 Å, 24.90
3: C4-C5-N6-C7 -142°; C5-N6-C7-S8 0°; N6-C7-N9-B10 -1°; C7-N9-B10-O11 -1°; N9-B10-O11-H22 179°; hydrogen bond N6-H···O11 1.91 Å, 33.25
4: C4-C5-N6-C7 147°; C5-N6-C7-S8 156°; N6-C7-N9-B10 -40°; C7-N9-B10-O11 -2°; N9-B10-O11-H22 176°, 46.16